Vibrations, computed (isolated molecules, harmonic):

**C[C@@]1(N)S[C@@H]2CCC[C@@]2(Cl)[C@H]1OCc1cnsn1, C11H16ClN3OS2**

Vibrational wavenumbers, cm⁻¹: 23, 32, 53, 66, 104, 119, 135, 180, 202, 218, 245, 261, 274, 312, 322, 339, 351, 364, 369, 391, 442, 485, 492, 531, 536, 539, 606, 618, 658, 718, 748, 769, 779, 797, 813, 848, 861, 888, 901, 908, 918, 950, 979, 988, 999, 1013, 1031, 1044, 1050, 1081, 1108, 1133, 1152, 1176, 1178, 1218, 1225, 1234, 1270, 1271, 1286, 1290, 1310, 1334, 1335, 1343, 1347, 1360, 1390, 1410, 1413, 1420, 1488, 1490, 1495, 1498, 1500, 1516, 1527, 1664, 3029, 3038, 3051, 3069, 3075, 3082, 3091, 3108, 3113, 3119, 3127, 3138, 3164, 3218, 3502, 3589
Zero-point energy: 7.392 eV
Entropy at 298.15 K (vibrations below 60 cm^-1 counted as 60): 554.2 J/(mol K)
Rotational constants (GHz): 0.528, 0.248, 0.213

**C[C@@]1(N)S[C@@H]2CCC[C@]2(Cl)[C@H]1OCc1cnsn1, C11H16ClN3OS2**

Vibrational wavenumbers, cm⁻¹: 19, 32, 43, 65, 102, 133, 155, 200, 203, 228, 232, 268, 285, 297, 304, 320, 331, 348, 393, 403, 432, 445, 479, 522, 532, 546, 628, 662, 690, 700, 720, 740, 797, 812, 843, 850, 868, 881, 898, 912, 935, 948, 976, 989, 999, 1023, 1041, 1051, 1054, 1093, 1109, 1128, 1144, 1162, 1172, 1214, 1224, 1227, 1262, 1267, 1285, 1317, 1334, 1340, 1348, 1351, 1360, 1372, 1381, 1385, 1406, 1421, 1477, 1490, 1495, 1501, 1503, 1510, 1534, 1661, 3000, 3036, 3049, 3055, 3056, 3065, 3095, 3108, 3115, 3118, 3125, 3131, 3145, 3224, 3497, 3588
Zero-point energy: 7.391 eV
Entropy at 298.15 K (vibrations below 60 cm^-1 counted as 60): 553.4 J/(mol K)
Rotational constants (GHz): 0.506, 0.224, 0.203

**FC(F)[C@@H](F)Cc1ccncc1, C8H8F3N**

Vibrational wavenumbers, cm⁻¹: 35, 58, 71, 114, 179, 241, 281, 372, 385, 402, 458, 485, 513, 586, 674, 679, 764, 797, 850, 890, 901, 983, 994, 1006, 1010, 1077, 1094, 1111, 1121, 1142, 1166, 1223, 1240, 1247, 1277, 1315, 1343, 1373, 1386, 1393, 1447, 1468, 1481, 1533, 1610, 1649, 3064, 3086, 3117, 3120, 3173, 3176, 3194, 3205
Zero-point energy: 4.126 eV
Entropy at 298.15 K (vibrations below 60 cm^-1 counted as 60): 428.2 J/(mol K)
Rotational constants (GHz): 1.662, 0.596, 0.526

**CN[C@@](C)(O[C@@H]1CCC[C@@H]1[N+](=O)[O-])C(N)=O, C9H17N3O4**

Vibrational wavenumbers, cm⁻¹: 16, 56, 60, 81, 90, 115, 122, 163, 200, 206, 223, 240, 260, 285, 316, 326, 368, 396, 434, 446, 449, 498, 560, 616, 626, 632, 681, 706, 736, 774, 776, 784, 802, 874, 898, 913, 919, 963, 966, 1003, 1038, 1090, 1093, 1110, 1114, 1122, 1148, 1151, 1175, 1190, 1227, 1230, 1262, 1278, 1281, 1310, 1316, 1341, 1351, 1360, 1392, 1403, 1410, 1416, 1460, 1480, 1484, 1492, 1496, 1510, 1516, 1517, 1537, 1606, 1630, 1757, 3008, 3054, 3060, 3070, 3072, 3080, 3087, 3116, 3126, 3128, 3139, 3140, 3147, 3156, 3542, 3546, 3705
Zero-point energy: 7.566 eV
Entropy at 298.15 K (vibrations below 60 cm^-1 counted as 60): 537.8 J/(mol K)
Rotational constants (GHz): 0.798, 0.419, 0.350

**CN[C@@](C)(O[C@@H]1CCC[C@H]1[N+](=O)[O-])C(N)=O, C9H17N3O4**

Vibrational wavenumbers, cm⁻¹: 24, 37, 68, 82, 106, 126, 140, 166, 200, 213, 228, 253, 282, 298, 315, 339, 356, 390, 413, 430, 434, 493, 559, 584, 618, 639, 660, 697, 707, 743, 776, 794, 828, 872, 908, 935, 938, 954, 967, 998, 1059, 1083, 1096, 1109, 1116, 1120, 1132, 1154, 1176, 1188, 1206, 1228, 1263, 1268, 1288, 1313, 1323, 1339, 1352, 1366, 1391, 1406, 1411, 1417, 1460, 1483, 1485, 1492, 1499, 1509, 1514, 1518, 1538, 1602, 1620, 1761, 3008, 3032, 3045, 3054, 3060, 3074, 3085, 3120, 3123, 3136, 3141, 3145, 3146, 3148, 3541, 3590, 3726
Zero-point energy: 7.565 eV
Entropy at 298.15 K (vibrations below 60 cm^-1 counted as 60): 533.2 J/(mol K)
Rotational constants (GHz): 0.749, 0.446, 0.335

**CN[C@@](C)(O[C@H]1CCC[C@@H]1[N+](=O)[O-])C(N)=O, C9H17N3O4**

Vibrational wavenumbers, cm⁻¹: 38, 50, 76, 84, 89, 134, 138, 181, 214, 227, 239, 255, 269, 287, 298, 309, 323, 367, 394, 417, 452, 509, 557, 574, 618, 627, 659, 698, 710, 753, 768, 788, 848, 883, 905, 933, 938, 954, 964, 980, 1046, 1084, 1095, 1112, 1115, 1124, 1131, 1147, 1174, 1189, 1203, 1230, 1259, 1276, 1282, 1308, 1321, 1342, 1354, 1364, 1382, 1408, 1413, 1419, 1462, 1488, 1489, 1494, 1497, 1505, 1512, 1517, 1542, 1605, 1609, 1769, 3009, 3045, 3056, 3063, 3066, 3071, 3088, 3109, 3119, 3128, 3135, 3142, 3148, 3167, 3538, 3605, 3747
Zero-point energy: 7.564 eV
Entropy at 298.15 K (vibrations below 60 cm^-1 counted as 60): 533.4 J/(mol K)
Rotational constants (GHz): 0.750, 0.449, 0.367